## Proton affinities, calculated (gas phase, 298.15 K, machine-learned potential, ±2 kJ/mol)

### OCCC=CC=COC(F)(F)F

{"ion_formed": "[OH2+]CCC=CC=COC(F)(F)F", "atom": "O", "proton_affinity_kj_per_mol": 805}

### SC=CC=Cc1ccco1

{"ion_formed": "[SH2+]C=CC=Cc1ccco1", "atom": "S", "proton_affinity_kj_per_mol": 801}

### C#CC=CC=N

{"ion_formed": "C#CC=CC=[NH2+]", "atom": "N", "proton_affinity_kj_per_mol": 923}

### C#CC=CC=NC=O

{"ion_formed": "C#CC=CC=[NH+]C=O", "atom": "N", "proton_affinity_kj_per_mol": 897}
{"ion_formed": "C#CC=CC=NC=[OH+]", "atom": "O", "proton_affinity_kj_per_mol": 847}

### C#CC=CC=NCC#N

{"ion_formed": "C#CC=CC=[NH+]CC#N", "atom": "N", "proton_affinity_kj_per_mol": 890}
{"ion_formed": "C#CC=CC=NCC#[NH+]", "atom": "N", "proton_affinity_kj_per_mol": 797}

### C#CC=CC=NCCl

{"ion_formed": "C#CC=CC=[NH+]CCl", "atom": "N", "proton_affinity_kj_per_mol": 914}

### C#CCC=CC=N

{"ion_formed": "C#CCC=CC=[NH2+]", "atom": "N", "proton_affinity_kj_per_mol": 940}

### C#CCC=CC=NC#CC

{"ion_formed": "C#CCC=CC=[NH+]C#CC", "atom": "N", "proton_affinity_kj_per_mol": 922}

### C#CCC=CC=NC(C)(C)C

{"ion_formed": "C#CCC=CC=[NH+]C(C)(C)C", "atom": "N", "proton_affinity_kj_per_mol": 982}

### C#CCC=CC=NC1CC1

{"ion_formed": "C#CCC=CC=[NH+]C1CC1", "atom": "N", "proton_affinity_kj_per_mol": 955}

### C#CCC=CC=NCc1ccccc1

{"ion_formed": "C#CCC=CC=[NH+]Cc1ccccc1", "atom": "N", "proton_affinity_kj_per_mol": 972}

### C#CCN=CC=Cc1ccc(F)cc1

{"ion_formed": "C#CC[NH+]=CC=Cc1ccc(F)cc1", "atom": "N", "proton_affinity_kj_per_mol": 962}